# Reaction enthalpies from bond strengths, computed (gas phase, 298.15 K, bond dissociation enthalpies in kJ/mol, ±2 kJ/mol)

COC(=O)c1cnc(F)cn1 + ClCl (chlorine) -> O=C(OCCl)c1cnc(F)cn1 + Cl (hydrogen chloride); broken C-H in COC(=O)c1cnc(F)cn1 416.0, Cl-Cl in ClCl (chlorine) 242.0; formed C-Cl in O=C(OCCl)c1cnc(F)cn1 342.0, H-Cl in Cl (hydrogen chloride) 431.1; ΔH 658.0 - 773.1 = -115.1 kJ/mol